Reaction enthalpies from bond strengths, computed (gas phase, 298.15 K, bond dissociation enthalpies in kJ/mol, ±3 kJ/mol)

CN(C)C=CC=Cc1ccc(C(F)(F)F)cc1 + methane, C → Cc1ccc(C=CC=CN(C)C)cc1 + fluoroform, FC(F)F: ΔH 26 kJ/mol
  broken: C-C in CN(C)C=CC=Cc1ccc(C(F)(F)F)cc1 467, C-H in methane, C 438
  formed: C-C in Cc1ccc(C=CC=CN(C)C)cc1 433, C-H in fluoroform, FC(F)F 446